Geometry and vibrations, calculated (isolated molecules, Å, at the energy minimum)

C[Si](C)(C)n1cnc(OC(F)(F)F)c1, C7H11F3N2OSi:

Harmonic vibrations (cm^-1): 7, 25, 48, 74, 88, 146, 148, 166, 179, 187, 199, 202, 243, 284, 330, 350, 398, 453, 455, 563, 626, 644, 646, 681, 688, 704, 708, 709, 730, 778, 780, 786, 844, 865, 874, 876, 926, 1030, 1042, 1140, 1202, 1247, 1270, 1290, 1298, 1299, 1304, 1323, 1353, 1393, 1455, 1457, 1460, 1468, 1469, 1477, 1525, 1604, 3032, 3032, 3034, 3114, 3115, 3116, 3121, 3121, 3123, 3264, 3285
Zero-point energy: 114.2 kcal/mol
Entropy at 298.15 K (vibrations below 60 cm^-1 counted as 60): 527.9 J/(mol K)
Rotational constants (GHz): 1.309, 0.301, 0.278

25
C[Si](C)(C)n1cnc(OC(F)(F)F)c1 C7H11F3N2OSi
F -0.84 4.14 3.44
C -0.56 3.04 2.78
N -1.01 2.43 -0.68
F 0.74 2.77 2.93
C -0.71 1.30 -1.29
H 2.71 -0.73 -0.92
Si 0.31 -1.30 -0.82
H 0.16 0.44 1.69
H 0.35 -2.53 -2.94
H 2.25 -1.24 0.71
H -1.79 -2.34 -0.07
H 0.64 -0.82 -3.23
O -0.90 3.24 1.49
C -0.73 -2.46 0.18
F -1.23 2.03 3.33
H -0.45 -3.50 -0.00
H -1.00 -1.41 -2.92
H -0.85 1.12 -2.34
H 2.48 -2.44 -0.56
C 0.05 -1.53 -2.65
N -0.21 0.35 -0.45
C -0.19 0.95 0.81
C 2.10 -1.44 -0.36
H -0.62 -2.27 1.25
C -0.69 2.20 0.61

C[Si](C)(C)n1cnc(S(=O)(=O)N[C@H]2C[C@]2(S)CCO)c1, C11H21N3O3S2Si:

Harmonic vibrations (cm^-1): 21, 34, 40, 56, 85, 86, 90, 94, 108, 119, 153, 166, 170, 178, 186, 192, 197, 206, 209, 251, 269, 270, 280, 310, 318, 336, 357, 373, 390, 410, 431, 469, 489, 551, 553, 613, 639, 646, 652, 684, 702, 708, 709, 712, 780, 782, 792, 812, 845, 864, 864, 874, 876, 878, 916, 934, 972, 983, 1001, 1038, 1047, 1063, 1072, 1094, 1109, 1133, 1189, 1198, 1225, 1243, 1247, 1253, 1275, 1281, 1287, 1300, 1302, 1309, 1331, 1334, 1361, 1363, 1418, 1455, 1457, 1459, 1460, 1464, 1469, 1469, 1477, 1485, 1507, 1510, 1536, 1545, 2616, 3013, 3025, 3025, 3032, 3032, 3060, 3081, 3107, 3114, 3115, 3115, 3122, 3123, 3138, 3180, 3234, 3256, 3275, 3499, 3857
Zero-point energy: 203.7 kcal/mol
Entropy at 298.15 K (vibrations below 60 cm^-1 counted as 60): 678.1 J/(mol K)
Rotational constants (GHz): 0.317, 0.226, 0.161

41
C[Si](C)(C)n1cnc(S(=O)(=O)N[C@H]2C[C@]2(S)CCO)c1 C11H21N3O3S2Si
H 2.06 -0.40 -0.93
H -2.01 2.27 3.22
H 1.86 0.32 3.53
C 1.37 -0.98 -3.54
H 0.64 -2.05 -1.77
C 0.75 0.01 -2.56
O -1.45 -3.48 -1.24
H 3.69 2.62 -0.45
H 2.38 -1.31 -3.36
C -1.25 -1.27 0.63
H -2.26 -0.69 4.18
N -2.26 0.22 -0.74
S -0.31 1.21 -3.35
H 0.80 0.78 -0.57
O -3.33 -2.29 -2.38
C -1.86 -1.08 -0.58
C 1.52 0.45 -1.34
C 2.49 1.58 -1.59
H -1.46 -1.12 -3.61
H -2.05 1.85 0.61
H -0.99 -1.85 3.81
H 1.56 -0.90 2.30
S -2.02 -2.30 -1.83
H 1.97 2.44 -2.01
N -1.01 -1.82 -3.03
H -0.52 2.80 2.42
H -0.52 2.41 4.13
C -1.18 -0.81 4.08
H -1.29 1.18 -2.43
O 3.07 1.90 -0.32
Si -0.49 0.36 2.82
H 1.10 -0.86 -4.58
C 0.31 -1.44 -2.60
H -0.83 -2.15 1.07
H 1.74 0.79 1.83
N -1.27 -0.04 1.26
H 3.26 1.26 -2.29
H -0.73 -0.63 5.05
C -0.93 2.12 3.17
C 1.33 0.12 2.59
C -1.89 0.80 0.38

C[Si](C)(C)n1cnnc1C(=O)Nc1cccc2ccccc12, C16H18N4OSi:

Harmonic vibrations (cm^-1): 5, 29, 52, 53, 72, 113, 117, 124, 135, 149, 167, 170, 203, 209, 212, 218, 222, 233, 273, 280, 296, 387, 391, 420, 433, 471, 508, 521, 557, 567, 619, 641, 648, 649, 656, 685, 693, 701, 713, 738, 742, 777, 785, 787, 796, 799, 806, 865, 870, 870, 877, 882, 885, 904, 924, 967, 987, 990, 997, 1037, 1064, 1080, 1099, 1130, 1162, 1181, 1195, 1204, 1231, 1245, 1291, 1291, 1295, 1297, 1300, 1306, 1379, 1407, 1430, 1444, 1451, 1461, 1466, 1466, 1475, 1476, 1484, 1497, 1501, 1516, 1552, 1610, 1630, 1643, 1680, 1742, 3030, 3034, 3034, 3108, 3109, 3111, 3120, 3150, 3152, 3176, 3180, 3182, 3196, 3201, 3208, 3254, 3282, 3577
Zero-point energy: 198.2 kcal/mol
Entropy at 298.15 K (vibrations below 60 cm^-1 counted as 60): 630.1 J/(mol K)
Rotational constants (GHz): 0.612, 0.131, 0.112

40
C[Si](C)(C)n1cnnc1C(=O)Nc1cccc2ccccc12 C16H18N4OSi
C 0.35 -3.29 4.42
H -0.52 -3.94 4.28
H 3.11 -1.88 3.60
C -0.66 2.07 -2.49
C 1.97 1.45 -3.27
C -2.72 3.28 -2.92
C 2.28 -1.30 3.21
H 0.13 -2.59 5.23
H 2.02 0.19 -1.51
N -2.07 -0.07 1.48
H 1.17 -3.93 4.75
H 1.64 2.75 -4.93
H -2.74 4.52 -4.69
C 1.16 -3.67 1.52
H 2.98 1.20 -3.56
H -0.43 3.95 -5.33
H 2.01 -0.56 3.96
N -0.60 -1.44 2.43
H -1.37 0.89 -0.33
C 0.15 1.17 -1.71
H -3.73 3.53 -2.63
H 0.28 -4.31 1.39
H 2.60 -0.78 2.31
C 1.43 0.87 -2.10
Si 0.85 -2.43 2.85
C 1.23 2.31 -4.04
H 1.40 -3.19 0.58
N -2.66 -0.60 2.60
O 1.21 -0.76 0.29
C -1.99 2.42 -2.14
C -0.09 2.64 -3.66
H -2.47 2.01 -1.26
N -0.43 0.62 -0.56
H -1.94 -1.96 4.04
C -0.87 3.53 -4.44
C 0.10 -0.26 0.32
C -0.86 -0.58 1.40
C -1.77 -1.40 3.14
H 1.99 -4.31 1.81
C -2.16 3.84 -4.08

C[Si](C)(C)n1nc(NN)nc1[C@H](F)CCO, C8H18FN5OSi:

Harmonic vibrations (cm^-1): 31, 55, 72, 98, 100, 112, 136, 144, 153, 163, 167, 174, 183, 198, 219, 226, 239, 251, 270, 291, 328, 361, 390, 428, 463, 548, 585, 625, 637, 659, 689, 692, 705, 710, 728, 776, 785, 787, 833, 858, 879, 881, 882, 920, 975, 1041, 1067, 1081, 1102, 1113, 1136, 1189, 1211, 1217, 1259, 1293, 1295, 1301, 1335, 1346, 1358, 1375, 1384, 1417, 1442, 1452, 1455, 1458, 1460, 1467, 1471, 1481, 1486, 1513, 1520, 1561, 1606, 1706, 3033, 3033, 3034, 3036, 3050, 3097, 3106, 3107, 3112, 3116, 3119, 3139, 3141, 3145, 3460, 3556, 3609, 3709
Zero-point energy: 175.3 kcal/mol
Entropy at 298.15 K (vibrations below 60 cm^-1 counted as 60): 587.7 J/(mol K)
Rotational constants (GHz): 0.489, 0.449, 0.271

34
C[Si](C)(C)n1nc(NN)nc1[C@H](F)CCO C8H18FN5OSi
C -0.09 -2.19 2.66
H 0.84 0.08 -4.08
H 1.60 1.19 -2.94
H 0.87 2.85 2.97
H 1.17 -0.86 3.28
N 0.07 0.50 -0.27
N 0.10 2.78 2.33
H -0.57 -2.34 -1.83
C -1.60 1.48 -2.42
H -0.50 -2.71 0.61
H -2.07 -1.55 -1.32
H 0.92 -3.52 1.29
C 0.76 -0.14 0.69
H -0.56 -3.04 3.13
F 1.55 -1.89 -0.69
C 0.37 -2.58 1.26
H 1.83 -0.56 -2.77
H -1.67 -1.65 -3.03
N 0.89 0.59 1.78
H -1.28 4.06 1.75
Si -0.41 0.14 -1.97
O 0.99 -1.79 3.49
H -1.13 2.46 -2.38
H -0.83 -1.39 2.60
C -1.25 -1.51 -2.03
H 0.06 4.10 0.84
N -0.27 4.04 1.80
C 1.11 0.22 -3.03
H 2.25 -1.54 1.16
C 0.24 1.74 1.44
N -0.26 1.76 0.22
H -2.46 1.49 -1.75
H -1.97 1.32 -3.44
C 1.29 -1.54 0.64